Calculated geometry (gas phase, Å, at the energy minimum)

33
C11H19NO2
H 0.3106 2.3546 -0.2621
C 0.5429 1.5883 0.4859
C -0.7372 0.7668 0.7126
H 2.5378 1.3397 -0.2789
H 1.9696 -0.0324 0.6440
H 0.2122 -1.6336 -0.4169
H -1.0775 1.1850 3.3416
H 0.1948 3.0462 2.0228
C -1.1530 0.0288 -0.5535
H 0.0364 -0.8866 1.6299
H 1.2264 1.8504 3.8838
H -1.4343 0.7630 -1.3134
H 1.8943 2.8115 1.6487
C 1.2236 0.0211 -1.3713
O -0.2762 -1.0904 -3.5103
H -0.9975 -3.5526 -3.9411
H 2.0295 -0.5968 -1.7695
N -0.6443 -0.1652 1.8360
C -0.2591 0.5107 3.0722
H -2.3743 -4.0414 -2.9137
C -0.4945 -1.4856 -2.3927
C 0.9462 2.2870 1.7855
C 1.0346 1.3101 2.9547
O -1.2461 -2.5690 -2.1294
H 1.8712 0.6218 2.8117
C 1.6601 0.7188 -0.0884
H -2.4263 -2.5133 -3.8370
H -0.1851 -0.2357 3.8632
C -1.7940 -3.2061 -3.2879
H 0.9871 0.7612 -2.1383
H -2.0235 -0.5906 -0.3387
C -0.0146 -0.8307 -1.1234
H -1.5398 1.4650 0.9739
SMILES: COC(=O)[C@H]1CC[C@@H]2CCCN[C@@H]2C1

14
C5H7ClO
H -2.0959 0.0954 -1.5758
H 1.2785 0.9450 1.4769
C 1.0090 1.5545 0.6250
H 0.0268 -2.3984 0.0936
Cl -0.0879 -1.3305 2.1784
H 1.0356 2.6262 0.7748
H 1.3728 -1.2637 0.3362
H -1.9899 -1.6509 -0.9755
C 0.1130 1.0115 -0.3988
O 1.5268 1.1092 -0.6300
C 0.2991 -1.4013 0.4213
C -0.4459 -0.3588 -0.3459
C -1.5695 -0.6555 -1.0031
H -0.4725 1.7171 -0.9771
SMILES: C=C(CCl)[C@H]1CO1